**Reaction enthalpies from bond strengths (calculated, isolated molecules, 298.15 K, bond dissociation enthalpies in kcal/mol, ±0.5 kcal/mol)**

CC(=O)c1csc(S)n1 + Br (hydrogen bromide) -> CC(=O)Br + Sc1nccs1; broken C-C in CC(=O)c1csc(S)n1 101.0, Br-H in Br (hydrogen bromide) 87.2; formed C-Br in CC(=O)Br 69.3, C-H in Sc1nccs1 114.6; ΔH 188.2 - 183.9 = 4.3 kcal/mol